**Bond strengths of C#CC1CCN(Br)CC1, computed (isolated molecules, 298.15 K, some bonds left out, ±2 kJ/mol)**

| bond | radicals formed | bond dissociation enthalpy (kJ/mol) |
| --- | --- | --- |
| C-H | [C]#CC1CCN(Br)CC1 + hydrogen atom, [H] | 558 |
| C-C | [C]#C + BrN1CC[CH]CC1 | 520 |
| C-H | C#CC1[CH]CN(Br)CC1 + hydrogen atom, [H] | 424 |
| C-H | C#C[C]1CCN(Br)CC1 + hydrogen atom, [H] | 367 |
| Br-N | C#CC1CC[N]CC1 + bromine atom, [Br] | 204 |